Enthalpies of isomers (calculated, isolated molecules, 298.15 K)

C13H16O2 (±1 kJ/mol)

isomer: ΔH relative to the lowest isomer listed (kJ/mol)
O=C(O)C[C@@H]1CC[C@H](c2ccccc2)C1: 0
O=C(O)C[C@@H]1CC[C@@H](c2ccccc2)C1: 0

C11H21N3 (±1 kJ/mol)

C1C[C@@H]2[C@@H]3CCN[C@@H]3CN[C@H]2CCN1: 0
C1C[C@@H]2[C@@H]3CCN[C@H]3CN[C@@H]2CCN1: 3
C1C[C@@H]2[C@@H]3CCN[C@@H]3CN[C@@H]2CCN1: 10
C1C[C@@H]2[C@@H]3CCN[C@H]3CN[C@H]2CCN1: 19

C12H17O2P (±3 kJ/mol)

CP(C)(=O)[C@@H]1C[C@H](c2ccccc2)CO1: 0
CC(C)c1cc(C(=O)O)ccc1P(C)C: 23
COC(=O)c1cc(C)ccc1CP(C)C: 63
CP(C)c1cccc2c1C[C@@H](CO)CO2: 129
COc1ccc(C[C@@H](C=O)P(C)C)cc1: 170
CP(C)[C@@H](CC=O)COc1ccccc1: 172

C9H5F3N2O5S (±4 kJ/mol)

COC(=O)COC(=O)c1nc(OC(F)(F)F)c(C#N)s1: 0
CS(=O)(=O)c1cnnc(C#COC(F)(F)F)c1C(=O)O: 309

C8H9FN2OS (±2 kJ/mol)

FCNC(=S)NOc1ccccc1: 0
C=Cc1cc(SCF)cnc1NO: 66

C5H7BrO2 (±0.8 kJ/mol)

CO[C@@H](C=O)/C=C/Br: 0
CO[C@@H](C=O)/C=C\Br: 0

C7H10O (±1.5 kJ/mol)

C=C(C)[C@@H]1C=COC1: 0
C=CC[C@@H]1C=COC1: 14
C1=C[C@@H](C2CC2)CO1: 39

C13H17NO3 (±3 kJ/mol)

CC(=O)OCN(C)C(=O)CCc1ccccc1: 0
CC(=O)OCC(=O)N(C)CCc1ccccc1: 15
COC(=O)CN(C)C(=O)CCc1ccccc1: 24
CC(=O)CCC(=O)N(C)COc1ccccc1: 61
COc1ccc(CC(=O)/C=C(\O)N(C)C)cc1: 100